Electron affinities of radicals, computed (gas phase, 298.15 K, ±1.9 kJ/mol)

radical           anion              electron affinity (kJ/mol)
[C]#CCc1ccon1     [C-]#CCc1ccon1     315
[C]#Cc1cc(Br)no1  [C-]#Cc1cc(Br)no1  383
[C]#Cc1cc(Br)on1  [C-]#Cc1cc(Br)on1  367